Bonds broken and formed (computed, gas phase, 298.15 K, bond dissociation enthalpies in kcal/mol, from a machine-learned potential, ±0.4 kcal/mol):

NC=CB(O)O + O → NO + C=CB(O)O; broken N-C in NC=CB(O)O 105.5, O-H in O 118.6; formed N-O in NO 63.6, C-H in C=CB(O)O 108.0; ΔH 224.1 - 171.6 = 52.5 kcal/mol

Cc1ccc[nH]1 + Br → Brc1ccc[nH]1 + C; broken C-C in Cc1ccc[nH]1 110.9, Br-H in Br 87.2; formed C-Br in Brc1ccc[nH]1 87.0, C-H in C 104.7; ΔH 198.1 - 191.7 = 6.4 kcal/mol